# Isomers (calculated, isolated molecules, 298.15 K)

## C11H9F3O3 (±0.3 kcal/mol)

{"isomer": "O=C1OC[C@H](C(F)(F)F)[C@H]1Oc1ccccc1", "enthalpy_above_the_lowest_of_these_kcal_per_mol": 0.0}
{"isomer": "O=C1OC[C@H](C(F)(F)F)[C@@H]1Oc1ccccc1", "enthalpy_above_the_lowest_of_these_kcal_per_mol": 1.9}

## C5H10N2O3 (±0.2 kcal/mol)

{"isomer": "NC/C=N/OC(=O)CCO", "enthalpy_above_the_lowest_of_these_kcal_per_mol": 0.0}
{"isomer": "NC/C=N\\OC(=O)CCO", "enthalpy_above_the_lowest_of_these_kcal_per_mol": 1.6}

## C10H11NO (±0.2 kcal/mol)

{"isomer": "C[C@H]1NC(=O)[C@@H]1c1ccccc1", "enthalpy_above_the_lowest_of_these_kcal_per_mol": 0.0}
{"isomer": "C[C@H]1NC(=O)[C@H]1c1ccccc1", "enthalpy_above_the_lowest_of_these_kcal_per_mol": 0.0}

## C7H8N2 (±0.19 kcal/mol)

{"isomer": "C=C(C)/C=C/C=N/C#N", "enthalpy_above_the_lowest_of_these_kcal_per_mol": 0.0}
{"isomer": "C=C(C)/C=C/C=N\\C#N", "enthalpy_above_the_lowest_of_these_kcal_per_mol": 0.2}
{"isomer": "C=C(C)/C=C\\C=N\\C#N", "enthalpy_above_the_lowest_of_these_kcal_per_mol": 4.9}
{"isomer": "C=C(C)/C=C\\C=N/C#N", "enthalpy_above_the_lowest_of_these_kcal_per_mol": 5.4}

## C15H20 (±0.7 kcal/mol)

{"isomer": "c1ccc2c(c1)CCC[C@H]1CCCC[C@@H]21", "enthalpy_above_the_lowest_of_these_kcal_per_mol": 0.0}
{"isomer": "CC(C)(C)C1=CCC[C@H]1c1ccccc1", "enthalpy_above_the_lowest_of_these_kcal_per_mol": 13.6}
{"isomer": "C=C[C@H]1CCC[C@@H](Cc2ccccc2)C1", "enthalpy_above_the_lowest_of_these_kcal_per_mol": 15.0}
{"isomer": "Cc1ccc(/C=C/C=C/C(C)(C)C)cc1", "enthalpy_above_the_lowest_of_these_kcal_per_mol": 21.3}
{"isomer": "c1ccc([C@@H]2CC[C@@H](C3CC3)CC2)cc1", "enthalpy_above_the_lowest_of_these_kcal_per_mol": 21.4}
{"isomer": "C=C(C)/C=C/c1cccc(C(C)(C)C)c1", "enthalpy_above_the_lowest_of_these_kcal_per_mol": 22.3}
{"isomer": "c1ccc(C[C@H]2CCC[C@@H]2C2CC2)cc1", "enthalpy_above_the_lowest_of_these_kcal_per_mol": 26.5}
{"isomer": "C=CC/C=C/c1cccc(C(C)(C)C)c1", "enthalpy_above_the_lowest_of_these_kcal_per_mol": 30.0}

## C9H11NO2S (±0.6 kcal/mol)

{"isomer": "O=C(NCS)OCc1ccccc1", "enthalpy_above_the_lowest_of_these_kcal_per_mol": 0.0}
{"isomer": "CC(=O)Oc1cccc(NCS)c1", "enthalpy_above_the_lowest_of_these_kcal_per_mol": 7.9}
{"isomer": "C=CCNS(=O)(=O)c1ccccc1", "enthalpy_above_the_lowest_of_these_kcal_per_mol": 34.0}